Calculated proton affinities (gas phase, 298.15 K, from a machine-learned potential, ±0.5 kcal/mol)

CP(C)C1CCCCS1:

ion formed,atom,proton affinity (kcal/mol)
C[PH+](C)C1CCCCS1,P,230.9
CP(C)C1CCCC[SH+]1,S,208.9

CC(C)CC(N)=O:

ion formed,atom,proton affinity (kcal/mol)
CC(C)CC(N)=[OH+],O,211.7

CNC(=O)NCC(N)=O:

ion formed,atom,proton affinity (kcal/mol)
CNC(=[OH+])NCC(N)=O,O,226.2

COCCC(=O)S:

ion formed,atom,proton affinity (kcal/mol)
COCCC(=[OH+])S,O,207.6
C[OH+]CCC(=O)S,O,205.6
COCCC(=O)[SH2+],S,187.8

O=[N+]([O-])Cc1nnns1:

ion formed,atom,proton affinity (kcal/mol)
O=[N+]([O-])Cc1n[nH+]ns1,N,196.1
O=[N+]([O-])Cc1[nH+]nns1,N,192.5
O=[N+]([O-])Cc1nn[nH+]s1,N,190.1

COCOCF:

ion formed,atom,proton affinity (kcal/mol)
C[OH+]COCF,O,191.2